Calculated geometry and vibrations of CC(C)(C)/C=C/OCCC#N, C9H15NO (gas phase, Å, at the energy minimum)

26
CC(C)(C)/C=C/OCCC#N
C 0.8197 1.4113 2.2726
C -0.0032 0.2079 1.8269
C 0.5799 -1.0608 2.4562
C -1.4475 0.3801 2.3064
C -0.0148 0.0346 0.3282
C 0.6181 0.8280 -0.5368
O 0.6412 0.7113 -1.8962
C -0.0726 -0.3771 -2.4355
C 0.1136 -0.2979 -3.9416
C -0.5981 -1.3851 -4.6096
N -1.1715 -2.2558 -5.1085
H 0.4233 2.3393 1.8594
H 1.8628 1.3142 1.9699
H 0.7932 1.4910 3.3595
H 0.0068 -1.9402 2.1593
H 1.6135 -1.2073 2.1434
H 0.5540 -0.9925 3.5449
H -1.4817 0.4518 3.3945
H -1.8893 1.2835 1.8863
H -2.0600 -0.4704 2.0044
H -0.5903 -0.8107 -0.0307
H 1.2031 1.6823 -0.2325
H 0.3191 -1.3214 -2.0488
H -1.1319 -0.3102 -2.1744
H 1.1725 -0.3611 -4.1862
H -0.2601 0.6554 -4.3109

Frequencies (harmonic, cm-1): 34, 68, 74, 106, 143, 166, 242, 243, 284, 287, 297, 318, 346, 348, 370, 424, 471, 476, 535, 618, 804, 807, 837, 944, 951, 952, 961, 968, 974, 1026, 1052, 1057, 1093, 1101, 1194, 1238, 1246, 1260, 1308, 1315, 1318, 1337, 1371, 1398, 1402, 1428, 1432, 1485, 1486, 1491, 1495, 1510, 1512, 1526, 1530, 1706, 2302, 3022, 3024, 3026, 3031, 3068, 3079, 3099, 3103, 3106, 3108, 3111, 3113, 3131, 3164, 3223
Zero-point energy: 592.6 kJ/mol
Entropy at 298.15 K (vibrations below 60 cm^-1 counted as 60): 467.2 J/(mol K)
Rotational constants (GHz): 2.494, 0.385, 0.361